**Computed electron affinities of radicals (isolated molecules, 298.15 K, ±2 kJ/mol)**

radical	anion	electron affinity (kJ/mol)
CC([O])(C#N)C(F)(F)F	CC([O-])(C#N)C(F)(F)F	347
C[CH]C(=O)C=CC	CC=CC(=O)[CH-]C	167
CC[C]1CC(C)OC1=O	CC[C-]1CC(C)OC1=O	154
[C]#CN1CC(S)CC1=O	[C-]#CN1CC(S)CC1=O	286
C#CN1CC([S])CC1=O	C#CN1CC([S-])CC1=O	271
C#CN1CC(S)[CH]C1=O	C#CN1CC(S)[CH-]C1=O	224